Conformers, computed (gas phase, atoms numbered as in the SMILES, hydrogens last, from a machine-learned potential, ±0.004 eV):

**CC[C@@H]1C[C@@H](N(N)C#N)[C@@H](O)S[C@]1(C)O**

{"conformer": "1", "shape": "C1-C2-C3-C4 -60°; C4-C5-N6-N7 174°; C5-N6-N7-H25 -139°; C5-C10-O11-H28 46°; S12-C13-O15-H32 52°; C2 on C3 equatorial; N6 on C5 axial; O11 on C10 equatorial; C14 on C13 equatorial; O15 on C13 axial", "energy_above_the_lowest_ev": 0.000}
{"conformer": "2", "shape": "C1-C2-C3-C4 61°; C4-C5-N6-N7 174°; C5-N6-N7-H25 -140°; C5-C10-O11-H28 46°; S12-C13-O15-H32 51°; C2 on C3 equatorial; N6 on C5 axial; O11 on C10 equatorial; C14 on C13 equatorial; O15 on C13 axial", "energy_above_the_lowest_ev": 0.048}
{"conformer": "3", "shape": "C1-C2-C3-C4 -61°; C4-C5-N6-N7 -161°; C5-N6-N7-H25 -67°; C5-C10-O11-H28 -176°; S12-C13-O15-H32 60°; C2 on C3 equatorial; N6 on C5 axial; O11 on C10 equatorial; C14 on C13 equatorial; O15 on C13 axial; hydrogen bond N7-H···O11 2.21 Å", "energy_above_the_lowest_ev": 0.130}
{"conformer": "4", "shape": "C1-C2-C3-C4 -61°; C4-C5-N6-N7 -69°; C5-N6-N7-H25 -100°; C5-C10-O11-H28 71°; S12-C13-O15-H32 53°; C2 on C3 equatorial; N6 on C5 axial; O11 on C10 equatorial; C14 on C13 equatorial; O15 on C13 axial; hydrogen bond O11-H···N9 2.29 Å", "energy_above_the_lowest_ev": 0.135}
{"conformer": "5", "shape": "C1-C2-C3-C4 67°; C4-C5-N6-N7 63°; C5-N6-N7-H25 147°; C5-C10-O11-H28 -47°; S12-C13-O15-H32 50°", "energy_above_the_lowest_ev": 0.192}

**CC[C@@H]1C[C@@H](N(N)C#N)[C@H](O)S[C@@]1(C)O**

{"conformer": "1", "shape": "C1-C2-C3-C4 -136°; C4-C5-N6-N7 -170°; C5-N6-N7-H25 -152°; C5-C10-O11-H28 24°; S12-C13-O15-H32 -53°; C2 on C3 axial; N6 on C5 equatorial; O11 on C10 equatorial; C14 on C13 equatorial; O15 on C13 axial", "energy_above_the_lowest_ev": 0.000}
{"conformer": "2", "shape": "C1-C2-C3-C4 -53°; C4-C5-N6-N7 -160°; C5-N6-N7-H25 77°; C5-C10-O11-H28 167°; S12-C13-O15-H32 180°; C2 on C3 axial; N6 on C5 equatorial; O11 on C10 equatorial; C14 on C13 equatorial; O15 on C13 axial; hydrogen bond N7-H···O11 2.13 Å", "energy_above_the_lowest_ev": 0.024}
{"conformer": "3", "shape": "C1-C2-C3-C4 -52°; C4-C5-N6-N7 74°; C5-N6-N7-H25 -145°; C5-C10-O11-H28 177°; S12-C13-O15-H32 -180°; C2 on C3 axial; N6 on C5 equatorial; O11 on C10 equatorial; C14 on C13 equatorial; O15 on C13 axial", "energy_above_the_lowest_ev": 0.071}
{"conformer": "4", "shape": "C1-C2-C3-C4 -170°; C4-C5-N6-N7 -164°; C5-N6-N7-H25 80°; C5-C10-O11-H28 175°; S12-C13-O15-H32 -54°; hydrogen bond N7-H···O11 2.16 Å", "energy_above_the_lowest_ev": 0.096}
{"conformer": "5", "shape": "C1-C2-C3-C4 -72°; C4-C5-N6-N7 -165°; C5-N6-N7-H25 -37°; C5-C10-O11-H28 176°; S12-C13-O15-H32 179°; hydrogen bond N7-H···O11 2.15 Å", "energy_above_the_lowest_ev": 0.165}